Enthalpies of homolysis, computed (gas phase, 298.15 K, ±0.02 eV)

**CC1COC(C(C)C)C1**

{"bond": "C-C", "radicals_formed": "[CH3] (methyl radical) + CC(C)C1C[CH]CO1", "enthalpy_of_homolysis_ev": 3.800}
{"bond": "C-C", "radicals_formed": "CC1C[CH]OC1 + C[CH]C (isopropyl radical)", "enthalpy_of_homolysis_ev": 3.653}
{"bond": "C-C", "radicals_formed": "C[CH]C1CC(C)CO1 + [CH3] (methyl radical)", "enthalpy_of_homolysis_ev": 3.877}
{"bond": "C-H", "radicals_formed": "[CH2]C1COC(C(C)C)C1 + [H] (hydrogen atom)", "enthalpy_of_homolysis_ev": 4.392}
{"bond": "C-H", "radicals_formed": "C[C]1COC(C(C)C)C1 + [H] (hydrogen atom)", "enthalpy_of_homolysis_ev": 4.167}
{"bond": "C-H", "radicals_formed": "CC1[CH]OC(C(C)C)C1 + [H] (hydrogen atom)", "enthalpy_of_homolysis_ev": 4.044}
{"bond": "C-H", "radicals_formed": "CC1CO[C](C(C)C)C1 + [H] (hydrogen atom)", "enthalpy_of_homolysis_ev": 4.036}
{"bond": "C-H", "radicals_formed": "C[C](C)C1CC(C)CO1 + [H] (hydrogen atom)", "enthalpy_of_homolysis_ev": 4.233}
{"bond": "C-H", "radicals_formed": "[CH2]C(C)C1CC(C)CO1 + [H] (hydrogen atom)", "enthalpy_of_homolysis_ev": 4.422}
{"bond": "C-H", "radicals_formed": "CC1[CH]C(C(C)C)OC1 + [H] (hydrogen atom)", "enthalpy_of_homolysis_ev": 4.280}

**C=CCC=NCCN**

{"bond": "C-C", "radicals_formed": "[CH]=C (vinyl radical) + [CH2]C=NCCN", "enthalpy_of_homolysis_ev": 3.863}
{"bond": "C-C", "radicals_formed": "[CH2]C=C (allyl radical) + [CH]=NCCN", "enthalpy_of_homolysis_ev": 3.281}
{"bond": "C-N", "radicals_formed": "C=CCC=[N] + [CH2]CN", "enthalpy_of_homolysis_ev": 3.328}
{"bond": "C-C", "radicals_formed": "[CH2]N=CCC=C + [CH2]N", "enthalpy_of_homolysis_ev": 3.129}
{"bond": "C-N", "radicals_formed": "[CH2]CN=CCC=C + [NH2] (amino radical)", "enthalpy_of_homolysis_ev": 3.781}
{"bond": "C-H", "radicals_formed": "[CH]=CCC=NCCN + [H] (hydrogen atom)", "enthalpy_of_homolysis_ev": 4.841}
{"bond": "C-H", "radicals_formed": "C=[C]CC=NCCN + [H] (hydrogen atom)", "enthalpy_of_homolysis_ev": 4.665}
{"bond": "C-H", "radicals_formed": "C=C[CH]C=NCCN + [H] (hydrogen atom)", "enthalpy_of_homolysis_ev": 3.450}
{"bond": "C-H", "radicals_formed": "C=CC[C]=NCCN + [H] (hydrogen atom)", "enthalpy_of_homolysis_ev": 4.226}
{"bond": "C-H", "radicals_formed": "C=CCC=N[CH]CN + [H] (hydrogen atom)", "enthalpy_of_homolysis_ev": 3.815}
{"bond": "C-H", "radicals_formed": "C=CCC=NC[CH]N + [H] (hydrogen atom)", "enthalpy_of_homolysis_ev": 4.036}
{"bond": "N-H", "radicals_formed": "C=CCC=NCC[NH] + [H] (hydrogen atom)", "enthalpy_of_homolysis_ev": 4.355}

**NC(=O)CSC[N+](=O)[O-]**

{"bond": "C-N", "radicals_formed": "[NH2] (amino radical) + O=[C]CSC[N+](=O)[O-]", "enthalpy_of_homolysis_ev": 4.309}
{"bond": "C-C", "radicals_formed": "N[C]=O + [CH2]SC[N+](=O)[O-]", "enthalpy_of_homolysis_ev": 3.549}
{"bond": "C-S", "radicals_formed": "[CH2]C(N)=O + O=[N+]([O-])C[S]", "enthalpy_of_homolysis_ev": 3.156}
{"bond": "C-S", "radicals_formed": "NC(=O)C[S] + [CH2][N+](=O)[O-]", "enthalpy_of_homolysis_ev": 3.135}
{"bond": "N-H", "radicals_formed": "[NH]C(=O)CSC[N+](=O)[O-] + [H] (hydrogen atom)", "enthalpy_of_homolysis_ev": 4.934}
{"bond": "C-H", "radicals_formed": "NC(=O)[CH]SC[N+](=O)[O-] + [H] (hydrogen atom)", "enthalpy_of_homolysis_ev": 3.996}
{"bond": "C-H", "radicals_formed": "NC(=O)CS[CH][N+](=O)[O-] + [H] (hydrogen atom)", "enthalpy_of_homolysis_ev": 3.910}
{"bond": "C-N", "radicals_formed": "[CH2]SCC(N)=O + O=[N+][O-]", "enthalpy_of_homolysis_ev": 2.259}